Reaction thermochemistry (computed, isolated molecules, 298.15 K, ±0.6 kcal/mol)

reaction	type	heat of reaction (kcal/mol)
OCCC1CCCSC1 + ClCl -> OCCC1(Cl)CCCSC1 + Cl	chlorination of a saturated carbon	-33.0
OCCC1CCNC1 + ClCl -> OCCC1CNC(Cl)C1 + Cl	chlorination of a saturated carbon	-35.4